Bond dissociation enthalpies of CS(=O)(=O)c1ccccn1, calculated (isolated molecules, 298.15 K, ±2 kJ/mol)

bond: radicals formed, bond dissociation enthalpy (kJ/mol)
C-S: [CH3] + O=[S](=O)c1ccccn1, 305.9
C-S: C[S](=O)=O + [c]1ccccn1, 320.1
C-H: [CH2]S(=O)(=O)c1ccccn1 + [H], 438.3
C-H: CS(=O)(=O)c1ccc[c]n1 + [H], 454.6
C-H: CS(=O)(=O)c1c[c]ccn1 + [H], 470.9
C-H: CS(=O)(=O)c1cc[c]cn1 + [H], 476.6
C-H: CS(=O)(=O)c1[c]cccn1 + [H], 484.8